**Bond strengths (calculated, gas phase, 298.15 K, some bonds left out, ±0.5 kcal/mol)**

**C=Cc1ccc(O)o1**

bond,radicals formed,bond dissociation enthalpy (kcal/mol)
O-H,C=Cc1ccc([O])o1 + [H] (hydrogen atom),62.8
C-H,C=[C]c1ccc(O)o1 + [H] (hydrogen atom),104.0
C-H,[CH]=Cc1ccc(O)o1 + [H] (hydrogen atom),112.6
C-O,C=Cc1cc[c]o1 + [OH] (hydroxyl radical),118.3
C-H,C=Cc1[c]cc(O)o1 + [H] (hydrogen atom),119.7
C-H,C=Cc1c[c]c(O)o1 + [H] (hydrogen atom),121.7

**CC(=O)c1ccc(S)o1**

bond,radicals formed,bond dissociation enthalpy (kcal/mol)
S-H,CC(=O)c1ccc([S])o1 + [H] (hydrogen atom),73.0
C-S,CC(=O)c1cc[c]o1 + [SH] (sulfanyl radical),94.3
C-H,[CH2]C(=O)c1ccc(S)o1 + [H] (hydrogen atom),96.1
C-C,C[C]=O (acetyl radical) + Sc1cc[c]o1,106.1
C-H,CC(=O)c1[c]cc(S)o1 + [H] (hydrogen atom),121.0
C-H,CC(=O)c1c[c]c(S)o1 + [H] (hydrogen atom),121.7

**CCc1ccc(C#N)o1**

bond,radicals formed,bond dissociation enthalpy (kcal/mol)
C-C,[CH3] (methyl radical) + [CH2]c1ccc(C#N)o1,74.8
C-H,C[CH]c1ccc(C#N)o1 + [H] (hydrogen atom),84.0
C-H,[CH2]Cc1ccc(C#N)o1 + [H] (hydrogen atom),102.4
C-C,[CH2]C (ethyl radical) + N#Cc1cc[c]o1,113.2
C-H,CCc1[c]cc(C#N)o1 + [H] (hydrogen atom),120.5
C-H,CCc1c[c]c(C#N)o1 + [H] (hydrogen atom),120.8
C-C,CCc1cc[c]o1 + [C]#N,139.3